Computed reaction thermochemistry (gas phase, 298.15 K, ±2 kJ/mol)

reaction: type | heat of reaction (kJ/mol)
CN(C)C1CCC1=NO + water, O ⇌ CN(C)C1CCC1=O + hydroxylamine, NO: reverse of the oxime formation | 35
CN(C)C1C(=O)CC1Cl + hydrogen chloride, Cl ⇌ CN(C)C1CCC1=O + chlorine, ClCl: reverse of the chlorination of a saturated carbon | 124
CN(C)C1CCC1O ⇌ CN(C)C1CCC1=O + hydrogen, [H][H]: reverse of the hydrogenation of the C=O bond | 66
COC1(O)CCC1N(C)C ⇌ CN(C)C1CCC1=O + methanol, CO: reverse of the addition of methanol to the carbonyl group | 55
CP(C)C1CCC1(O)C#N ⇌ CP(C)C1CCC1=O + hydrogen cyanide, C#N: reverse of the addition of hydrogen cyanide to the carbonyl group | 35
CP(C)C1CCC1(O)O ⇌ CP(C)C1CCC1=O + water, O: reverse of the hydration of the carbonyl group | 12
CP(C)C1(Cl)CCC1=O + hydrogen chloride, Cl ⇌ CP(C)C1CCC1=O + chlorine, ClCl: reverse of the chlorination of a saturated carbon | 122
COC1(O)CCC1P(C)C ⇌ CP(C)C1CCC1=O + methanol, CO: reverse of the addition of methanol to the carbonyl group | 31
COC1(O)CCC1C#N ⇌ N#CC1CCC1=O + methanol, CO: reverse of the addition of methanol to the carbonyl group | 57
NC(=O)C1CCC1=O ⇌ N#CC1CCC1=O + water, O: reverse of the addition of water to the C≡N bond | 95
N#CC1CCC1=NO + water, O ⇌ N#CC1CCC1=O + hydroxylamine, NO: reverse of the oxime formation | 37
N#CC1CCC1(O)O ⇌ N#CC1CCC1=O + water, O: reverse of the hydration of the carbonyl group | 38
hydrogen cyanide, C#N + CCC1CCC1=O ⇌ N#CCC1CCC1=O + methane, C: reverse of the exchange of groups with methane | -37
acetonitrile, CC#N + CC1CCC1=O ⇌ N#CCC1CCC1=O + methane, C: reverse of the exchange of groups with methane | -4
N#CCC1CCC1(O)O ⇌ N#CCC1CCC1=O + water, O: reverse of the hydration of the carbonyl group | 30
NC(=O)CC1CCC1=O ⇌ N#CCC1CCC1=O + water, O: reverse of the addition of water to the C≡N bond | 83
NC(=O)C1CCC1=NO + water, O ⇌ NC(=O)C1CCC1=O + hydroxylamine, NO: reverse of the oxime formation | 36
N#CC1(O)CCC1C(N)=O ⇌ NC(=O)C1CCC1=O + hydrogen cyanide, C#N: reverse of the addition of hydrogen cyanide to the carbonyl group | 44
COC1(O)CCC1C(N)=O ⇌ NC(=O)C1CCC1=O + methanol, CO: reverse of the addition of methanol to the carbonyl group | 42
NC(=O)C1C(=O)CC1Cl + hydrogen chloride, Cl ⇌ NC(=O)C1CCC1=O + chlorine, ClCl: reverse of the chlorination of a saturated carbon | 119
COC1(O)CCC1N ⇌ NC1CCC1=O + methanol, CO: reverse of the addition of methanol to the carbonyl group | 51
NC1CCC1O ⇌ NC1CCC1=O + hydrogen, [H][H]: reverse of the hydrogenation of the C=O bond | 62
CN=C1CCC1N + water, O ⇌ NC1CCC1=O + methylamine, CN: reverse of the imine formation with methylamine | 5
NC1CCC1(O)O ⇌ NC1CCC1=O + water, O: reverse of the hydration of the carbonyl group | 33
CCC1CCC1=O + formic acid, O=CO ⇌ O=C(O)CC1CCC1=O + methane, C: reverse of the exchange of groups with methane | -42
O=C(O)CC1CCC1=NO + water, O ⇌ O=C(O)CC1CCC1=O + hydroxylamine, NO: reverse of the oxime formation | 33
acetic acid, CC(=O)O + CC1CCC1=O ⇌ O=C(O)CC1CCC1=O + methane, C: reverse of the exchange of groups with methane | -12
CN=C1CCC1CC(=O)O + water, O ⇌ O=C(O)CC1CCC1=O + methylamine, CN: reverse of the imine formation with methylamine | 11
CN=C1CCC1 + water, O ⇌ O=C1CCC1 + methylamine, CN: reverse of the imine formation with methylamine | 2
OC1(O)CCC1 ⇌ O=C1CCC1 + water, O: reverse of the hydration of the carbonyl group | 19
N#CC1(O)CCC1 ⇌ O=C1CCC1 + hydrogen cyanide, C#N: reverse of the addition of hydrogen cyanide to the carbonyl group | 44
ON=C1CCC1 + water, O ⇌ O=C1CCC1 + hydroxylamine, NO: reverse of the oxime formation | 32